Heats of reaction (calculated, gas phase, 298.15 K, from a machine-learned potential, ±4 kJ/mol)

| reaction | reaction enthalpy (kJ/mol) | ΔG (kJ/mol) |
| --- | --- | --- |
| NNC1SCOC1C=O + hydrogen cyanide (C#N) ⇌ N#CC(O)C1OCSC1NN | -66.2 | -17.1 |
| NNC1SCOC1C=O + methylamine (CN) ⇌ CN=CC1OCSC1NN + water (O) | -26.5 | -22.4 |
| NNC1c2nn[nH]c2CCC(OC(F)(F)F)C1NO + chlorine (ClCl) ⇌ NNC1c2nn[nH]c2CC(Cl)C(OC(F)(F)F)C1NO + hydrogen chloride (Cl) | -106.6 | -107.0 |
| NNC1c2nn[nH]c2CCC(OC(F)(F)F)C1NO + chlorine (ClCl) ⇌ NNC1c2nn[nH]c2CCC(Cl)(OC(F)(F)F)C1NO + hydrogen chloride (Cl) | -104.7 | -104.0 |
| NNC=CN1CSC(CCO)(NC(=O)n2cnnn2)C1 + methane (C) ⇌ CCC1(NC(=O)n2cnnn2)CN(C=CNN)CS1 + methanol (CO) | 38.9 | 23.7 |
| NNC=CN1CSC(CCO)(NC(=O)n2cnnn2)C1 + water (O) ⇌ NNC(O)CN1CSC(CCO)(NC(=O)n2cnnn2)C1 | -28.0 | 17.4 |
| NNCC(=O)N(B(O)O)c1nc(C=O)c(C(=O)O)o1 + methanol (CO) ⇌ COC(=O)c1oc(N(B(O)O)C(=O)CNN)nc1C=O + water (O) | -16.5 | -11.6 |
| NNCC(=O)N(B(O)O)c1nc(C=O)c(C(=O)O)o1 + methane (C) ⇌ CC(=O)N(B(O)O)c1nc(C=O)c(C(=O)O)o1 + CNN | 28.8 | 16.2 |
| NNCC(=O)c1cncs1 + methane (C) ⇌ CC(=O)c1cncs1 + CNN | 21.1 | 10.6 |
| NNCC(=O)c1cncs1 + chlorine (ClCl) ⇌ NNC(Cl)C(=O)c1cncs1 + hydrogen chloride (Cl) | -129.2 | -126.2 |
| NNCC(Cc1ccccn1)(c1nnn[nH]1)C1CCCCO1 + methane (C) ⇌ CC1CCCCO1 + NNCC(Cc1ccccn1)c1nnn[nH]1 | 17.9 | 3.0 |
| NNCC(Cc1ccccn1)(c1nnn[nH]1)C1CCCCO1 + nitric acid (O[N+](=O)[O-]) ⇌ NNCC(Cc1cccc([N+](=O)[O-])n1)(c1nnn[nH]1)C1CCCCO1 + water (O) | -112.5 | -107.5 |
| NNCC1(S(N)(=O)=O)C(F)C1(Cl)C(F)(F)F + water (O) ⇌ NNCC1(S(N)(=O)=O)C(F)C1(O)C(F)(F)F + hydrogen chloride (Cl) | -17.9 | -14.4 |
| NNCC1(S(N)(=O)=O)C(F)C1(Cl)C(F)(F)F + methane (C) ⇌ CC1(S(N)(=O)=O)C(F)C1(Cl)C(F)(F)F + CNN | 29.8 | 13.9 |
| NNCOc1nc(NN)nn1CCCC12CCCC1CCO2 + methane (C) ⇌ CC12CCCC1CCO2 + CCCn1nc(NN)nc1OCNN | 7.8 | -5.8 |
| NNCOc1nc(NN)nn1CCCC12CCCC1CCO2 + chlorine (ClCl) ⇌ NNCOc1nc(NN)nn1C(Cl)CCC12CCCC1CCO2 + hydrogen chloride (Cl) | -130.3 | -124.0 |